Calculated enthalpies of isomers (isolated molecules, 298.15 K)

C6H8N2O4S (±0.6 kcal/mol):

isomer: ΔH relative to the lowest isomer listed (kcal/mol)
- CC(=O)Nc1nc(S(C)(=O)=O)co1: 0.0
- COC(=O)c1cn[nH]c1S(C)(=O)=O: 7.8

C13H18N2O4S (±0.3 kcal/mol):

- CS(=O)(=O)[C@@H]1C[C@H](/C=N/O)CN[C@@H]1Oc1ccccc1: 0.0
- CS(=O)(=O)[C@@H]1C[C@@H](/C=N\O)CN[C@@H]1Oc1ccccc1: 1.0
- CS(=O)(=O)[C@@H]1C[C@H](/C=N\O)CN[C@@H]1Oc1ccccc1: 2.3
- CS(=O)(=O)[C@@H]1C[C@H](/C=N/O)CN[C@H]1Oc1ccccc1: 2.6

C15H17NS2 (±0.8 kcal/mol):

- Cc1ccc(CSSCc2ccc(N)cc2)cc1: 0.0
- Nc1ccc(CSSCCc2ccccc2)cc1: 1.4
- C=Cc1ncsc1SCc1ccccc1C(C)C: 21.6

C13H16Si (±0.2 kcal/mol):

- Cc1ccc([C@H]2C=C[C@@H]([SiH3])C=C2)cc1: 0.0
- Cc1ccc([C@H]2C=C[C@H]([SiH3])C=C2)cc1: 0.1

C13H14FN5O3 (±0.9 kcal/mol):

- NC(=O)N1C[C@@H](F)CC[C@@H]1OC(=O)c1ccnc2[nH]cnc12: 0.0
- O=C(Nc1ccc2cnc(NO)nc2c1)[C@@H]1NC[C@@H](F)[C@@H]1O: 55.4
- COC(=O)[C@@H]1CCc2ncc([C@H](O)n3nnnc3F)cc2C1: 70.0

C15H26BNO2Si (±0.3 kcal/mol):

- C#C[C@@]12CC[C@H](B(O)O)[C@]1(C)N([Si](C)(C)CC=C)CC2: 0.0
- C#C[C@@]12CC[C@@H](B(O)O)[C@]1(C)N([Si](C)(C)CC=C)CC2: 2.1
- C#C[C@@]12CC[C@@H](B(O)O)[C@@]1(C)N([Si](C)(C)CC=C)CC2: 11.8
- C#C[C@@]12CC[C@H](B(O)O)[C@@]1(C)N([Si](C)(C)CC=C)CC2: 16.2

C9H17Cl (±0.2 kcal/mol):

- CC[C@@H]1CCCC[C@H](Cl)C1: 0.0
- CC[C@@H]1CCCC[C@@H](Cl)C1: 0.4

C12H22N2O2S (±0.3 kcal/mol):

- CS[C@@](C)(O[C@@H]1COCN[C@@H](C#N)C1)C(C)C: 0.0
- CS[C@@](C)(O[C@@H]1COCN[C@H](C#N)C1)C(C)C: 1.1
- CS[C@@](C)(O[C@H]1COCN[C@H](C#N)C1)C(C)C: 1.2
- CS[C@@](C)(O[C@H]1COCN[C@@H](C#N)C1)C(C)C: 2.2